**Computed bonds broken and formed (gas phase, 298.15 K, bond dissociation enthalpies in kJ/mol, machine-learned potential, ±2 kJ/mol)**

Fc1csc(C(F)(F)F)n1 + ammonia (N) → Nc1csc(C(F)(F)F)n1 + hydrogen fluoride (F): ΔH -43.2 kJ/mol
  broken: C-F in Fc1csc(C(F)(F)F)n1 528.4, N-H in ammonia (N) 448.6
  formed: C-N in Nc1csc(C(F)(F)F)n1 449.9, F-H in hydrogen fluoride (F) 570.3

Fc1csc(Cc2ccccc2)n1 + hydrogen chloride (Cl) → Fc1csc(CCl)n1 + benzene (c1ccccc1): ΔH 49.3 kJ/mol
  broken: C-C in Fc1csc(Cc2ccccc2)n1 370.2, Cl-H in hydrogen chloride (Cl) 431.1
  formed: C-Cl in Fc1csc(CCl)n1 281.0, C-H in benzene (c1ccccc1) 471.0